Torsional energies of CC(=O)CN(C)C, calculated (isolated molecules, the rest relaxed at each angle, atoms numbered as in the SMILES, hydrogens last, from a machine-learned potential, ±0.1 kcal/mol)

| C2-C4-N5-C6 angle (degrees) | relative energy (kcal/mol) |
| --- | --- |
| 0 | 6.7 |
| 30 | 3.3 |
| 60 | 0.0 |
| 90 | 1.6 |
| 120 | 3.9 |
| 150 | 1.0 |
| 180 | 0.7 |
| 210 | 1.0 |
| 240 | 3.9 |
| 270 | 1.6 |
| 300 | 0.0 |
| 330 | 3.3 |